## Geometry (computed, isolated molecules, Å, at the energy minimum)

42
C14H21N3O2S2
H 0.1684 0.5707 -1.2501
H -3.8636 0.9426 2.7577
H -0.5190 -2.8041 -0.9118
H 2.1864 1.2457 -0.1749
C 0.5938 -0.2123 -0.6244
C -1.6462 3.2718 -0.2819
H -0.7864 -1.9378 -2.4249
H 3.4048 -2.7507 -2.1069
C -0.4067 2.2107 1.4566
C 2.9264 -0.8021 -0.1127
C 1.8472 0.2675 0.1590
H 3.5510 -0.4842 -0.9510
N -5.1999 1.7140 1.4938
O 0.8873 1.5695 3.6094
H -1.5090 0.9947 2.8318
N -3.9221 1.2048 1.7884
H -0.1844 -0.5074 0.0850
H -5.4749 1.3885 0.5777
S 1.1371 1.8287 2.2286
C -0.4281 3.0491 0.3453
C -2.7828 1.8471 1.3097
C -1.5591 1.6174 1.9472
H 1.6427 -2.4675 0.3600
H 1.1287 -0.3670 2.0388
H 3.5700 -0.9441 0.7530
H -3.7474 2.8611 -0.3257
H 1.5534 -1.0907 -2.3342
C 0.5704 -3.5928 -2.5936
S 1.8229 -4.5151 -1.6679
H -5.1857 2.7291 1.4786
O 2.0709 2.8144 1.7948
C 1.0529 -1.4340 -1.4186
H 1.0101 -3.2352 -3.5269
H 0.4830 3.5183 0.0065
C -0.0253 -2.4273 -1.8112
N 1.6178 0.4023 1.6010
H -1.6942 3.9222 -1.1439
C 2.9095 -3.1393 -1.2133
C -2.8139 2.6763 0.1849
H -0.1919 -4.3285 -2.8469
H 3.6729 -3.5684 -0.5645
C 2.1331 -2.0381 -0.5226
SMILES: NNc1cccc(S(=O)(=O)N[C@@H]2C[C@@H]3CCSC[C@H]3C2)c1

42
C14H21N3O2S2
H -4.8686 1.8080 -2.0129
C -2.3325 2.3705 -3.1180
H 1.3032 0.9815 -3.2090
C 1.7008 -1.3748 0.6012
C 1.5436 -1.6872 2.0848
H 0.8033 3.2852 -4.0539
H -4.5763 1.2065 -3.5092
H 0.5833 0.6077 4.5318
H 0.6503 -2.3149 2.2220
H -1.0487 -1.5518 -0.0303
C 0.6220 -0.3018 0.3110
O -1.5113 -1.8456 -2.4046
H -1.4962 4.1475 -3.9948
C -1.2813 3.1540 -3.6224
N -0.5413 -0.7778 -0.4392
S -0.4188 -0.9908 -2.0583
C 2.7110 -2.3743 2.7676
H 3.2639 -3.0650 4.7513
H 1.5551 -3.2530 4.3678
H 2.9104 -3.3391 2.2940
O 0.9212 -1.3235 -2.4296
H 3.6095 -1.7616 2.6591
H -0.8011 -0.2313 1.9401
C 0.7975 -0.3802 4.1241
C 0.1686 0.2117 1.6962
C -2.0516 1.0963 -2.6369
H -2.8280 0.4598 -2.2397
H -3.7780 3.6297 -3.7570
H 1.5984 -2.2360 -0.0552
C 0.3044 1.3885 -3.1759
N -3.6158 2.9098 -3.0734
C 2.4195 -2.5967 4.2476
H -0.1021 -0.9918 4.2307
N -4.7338 2.0600 -2.9820
S 2.1197 -1.0609 5.1573
H 1.0449 0.5112 -0.2784
H 0.0459 1.2931 1.7189
H 2.6920 -0.9498 0.4265
C 1.2197 -0.3134 2.6709
C 0.0125 2.6688 -3.6510
C -0.7385 0.6295 -2.6734
H 2.1235 0.3021 2.6023
SMILES: NNc1cccc(S(=O)(=O)N[C@@H]2C[C@H]3CCSC[C@@H]3C2)c1

42
C14H21N3O2S2
C 3.2055 -0.3454 -0.3867
O -0.3727 2.7195 1.7684
C -1.5227 1.7638 -0.7077
H 0.3885 1.5665 -2.6096
H 2.5970 -2.6150 1.8575
C -3.9778 0.4489 -0.7648
H 1.9268 0.7068 2.5872
H -1.8076 1.2784 -3.9323
H 1.3368 -3.6821 0.0727
H 2.8513 -3.0199 -0.4988
H -0.0553 3.1243 -2.9017
S -1.3869 1.7463 2.0106
C 0.6623 -1.6621 1.8602
N -1.5282 1.8294 -3.1393
C 2.7205 -0.5979 1.0359
O -2.3931 1.9315 3.0040
H 3.6118 -0.5806 1.6658
H -3.9049 0.5349 1.3965
C 1.7220 0.4580 1.5451
C 2.0105 -1.9807 1.1928
H 0.7641 -1.7126 2.9467
C -3.3384 0.7798 -1.9485
N -0.6255 0.3501 2.4114
C -2.1060 1.4486 -1.9365
N -0.1660 2.1687 -3.2122
C 1.8633 -2.7454 -0.1246
H -0.1295 -2.3537 1.5647
H 1.0634 -2.5988 -2.1196
H 3.6154 0.6609 -0.4720
C -3.4073 0.7643 0.4658
H -1.3069 -0.3186 2.7475
C -2.1815 1.4170 0.4676
C 0.3561 -0.2173 1.4832
C 1.1079 -1.9985 -1.2132
S 1.9053 -0.4152 -1.6457
H -3.7981 0.5364 -2.8979
H -0.0216 -0.1732 0.4575
H -4.9343 -0.0530 -0.8005
H 3.9977 -1.0443 -0.6532
H -0.5813 2.2883 -0.6491
H 0.0841 -1.7913 -0.9002
H 1.7552 1.3831 0.9731
SMILES: NNc1cccc(S(=O)(=O)N[C@@H]2C[C@H]3CCSC[C@H]3C2)c1

42
C14H21N3O2S2
H -1.1968 0.9283 -0.0093
C 1.6866 4.0257 -0.5829
H 2.0946 3.6769 2.2544
H -0.2654 0.2492 -2.0037
C 2.6731 2.9415 1.6905
H 1.5565 1.2136 2.3200
H -2.0333 -1.9041 -1.4737
C 1.8359 1.7096 1.3865
C -2.6083 -2.4628 0.5374
H 2.4560 1.0047 0.8267
C 1.3071 1.7044 -1.6451
C 0.8032 2.7913 -0.6994
H -0.1012 2.6065 1.2710
H -2.8218 -3.0953 2.5803
C -2.1291 -2.9488 1.7617
C 0.1168 -3.0699 0.8818
N -4.5524 -2.0677 -0.8585
C -0.1275 0.7540 0.1181
O 1.8730 -3.1123 -1.5067
H 1.8985 4.4421 -1.5680
H 1.1843 1.9625 -2.6956
H 2.1042 -0.7775 -0.6037
H -0.0197 -0.0803 0.8125
H -0.4440 -3.6462 2.8715
H 1.1616 -3.3215 0.9871
C 0.5100 0.4418 -1.2653
N 1.3780 -0.7354 -1.3058
H 2.3707 1.5322 -1.4757
H 3.5524 2.6851 2.2792
H -0.1749 3.1331 -1.0572
H -4.3517 -1.1628 -1.2609
C -0.3651 -2.5728 -0.3209
C 0.5555 2.0305 0.6137
H -4.1647 -2.7769 -1.4732
H -4.5550 -2.6282 1.0559
C -1.7101 -2.2735 -0.5122
S 3.2934 3.7104 0.1792
N -3.9562 -2.1363 0.4145
H 1.1765 4.7960 -0.0014
O 0.0051 -2.1004 -2.8229
S 0.7717 -2.2138 -1.6247
C -0.7874 -3.2530 1.9252
SMILES: NNc1cccc(S(=O)(=O)N[C@H]2C[C@H]3CCSC[C@H]3C2)c1

20
C6H6ClN5O2
H 0.8904 -2.3713 0.0829
O 1.2133 -0.5002 1.5360
C 0.8723 -2.2036 -2.0380
H 2.2456 1.4038 0.1844
N -2.7480 1.3462 0.8817
N 0.8397 -1.1837 -2.8691
O 1.3426 1.5571 0.4794
H 0.9316 -3.2378 -2.3269
N -1.0238 0.7176 2.1985
H -2.8594 1.2916 3.0253
C -1.7144 1.0334 0.1254
Cl 0.6932 1.4858 -2.7262
N 0.8323 -1.8071 -0.7471
N -0.6818 0.6414 0.8923
C -2.2734 1.1373 2.1370
C 0.7022 0.3253 0.5463
H 0.8349 -0.1869 2.3719
H -1.6651 1.0711 -0.9489
C 0.7836 -0.4347 -0.7387
C 0.7843 -0.0855 -2.0661
SMILES: OC(O)(c1[nH]cnc1Cl)n1cncn1

24
C12H10FN
C 0.4656 -0.0335 0.0184
C -1.0201 0.2598 -3.1060
C 2.6146 0.3994 5.2564
H 2.3731 0.5974 6.2707
C 1.9879 -0.3801 1.8934
C -1.0273 0.2855 -1.7105
C 3.2180 -0.0959 2.7047
H -2.2494 0.1246 0.0502
C -2.1747 -0.0430 -3.8133
F -4.4660 -0.5615 -3.7883
N 0.1780 0.6036 -1.0524
H -0.1675 -0.8416 0.3996
C -3.3403 -0.2855 -3.1074
H -4.3275 -0.4018 -1.2181
H 2.2831 1.0821 0.3939
C 2.8980 0.1821 4.1059
H 3.8874 -0.9587 2.6672
C -2.2231 0.0515 -1.0281
H 1.3400 -1.1709 2.2562
H -0.0961 0.4721 -3.6238
H 3.7578 0.7479 2.2752
C 1.6637 0.2800 0.7760
H -2.1846 -0.0799 -4.8923
C -3.3903 -0.2337 -1.7274
SMILES: C#CC/C=C/C=N/c1ccc(F)cc1